Calculated conformers (isolated molecules, atoms numbered as in the SMILES, hydrogens last, machine-learned potential, ±0.4 kJ/mol):

N#Cc1ccc(C2=C[C@H]2CF)cc1

conformer: shape, ΔE (kJ/mol)
1: C5-C6-C7-C8 -175°; C8-C9-C10-F11 141°, 0.0
2: C5-C6-C7-C8 177°; C8-C9-C10-F11 -82°, 4.0
3: C5-C6-C7-C8 2°; C8-C9-C10-F11 33°, 7.4

N#Cc1ccc([C@H]2C=C2B(O)O)cc1

1: C5-C6-C7-C8 -29°; C8-C9-B10-O11 151°; C9-B10-O11-H19 0°; C9-B10-O12-H20 180°, 0.0
2: C5-C6-C7-C8 -27°; C8-C9-B10-O11 -14°; C9-B10-O11-H19 0°; C9-B10-O12-H20 -180°, 2.9
3: C5-C6-C7-C8 150°; C8-C9-B10-O11 147°; C9-B10-O11-H19 1°; C9-B10-O12-H20 -1°, 5.9
4: C5-C6-C7-C8 153°; C8-C9-B10-O11 -4°; C9-B10-O11-H19 -180°; C9-B10-O12-H20 -180°, 14.9